Proton affinities (computed, gas phase, 298.15 K, from a machine-learned potential, ±0.03 eV):

N#CC(O)(Cc1ccc(N)cc1)C(F)(F)F

ion formed: atom, proton affinity (eV)
N#CC(O)(Cc1ccc([NH3+])cc1)C(F)(F)F: N, 9.014
[NH+]#CC(O)(Cc1ccc(N)cc1)C(F)(F)F: N, 8.130
N#CC([OH2+])(Cc1ccc(N)cc1)C(F)(F)F: O, 7.703

N#CC(O)(Cc1ccc(N)cc1)C1CCC1

N#CC(O)(Cc1ccc([NH3+])cc1)C1CCC1: N, 9.164
[NH+]#CC(O)(Cc1ccc(N)cc1)C1CCC1: N, 8.587
N#CC([OH2+])(Cc1ccc(N)cc1)C1CCC1: O, 8.338

N#CC(O)(Cc1ccccc1)C1CC1

[NH+]#CC(O)(Cc1ccccc1)C1CC1: N, 8.477
N#CC([OH2+])(Cc1ccccc1)C1CC1: O, 8.181

N#CC(O)(Cc1ccco1)OC(F)(F)F

[NH+]#CC(O)(Cc1ccco1)OC(F)(F)F: N, 8.008
N#CC([OH2+])(Cc1ccco1)OC(F)(F)F: O, 7.654

N#CC(O)(Cc1cccs1)[N+](=O)[O-]

[NH+]#CC(O)(Cc1cccs1)[N+](=O)[O-]: N, 7.803
N#CC([OH2+])(Cc1cccs1)[N+](=O)[O-]: O, 7.448

N#CC(O)(Cl)CCO

[NH+]#CC(O)(Cl)CCO: N, 8.095
N#CC(O)(Cl)CC[OH2+]: O, 8.075